Calculated positions (Å) and forces (eV/Å, ±0.009), distorted molecules. Atoms in the order of the SMILES, hydrogens last

COCN[C@@H](C(=O)O)[S@](C)=O:

Energy above the relaxed shape: 2.131 eV

atom x y z Fx Fy Fz
C1 -1.656 -0.919 -2.487 0.408 -1.020 0.124
O2 -2.025 0.362 -2.072 0.272 0.754 0.217
C3 -0.994 1.004 -1.392 1.276 4.424 -5.999
N4 -0.726 0.477 -0.224 0.371 -2.769 7.537
C5 0.507 0.776 0.463 -0.197 1.342 0.601
C6 0.332 1.178 2.015 4.345 -2.276 -5.603
O7 -0.665 1.322 2.508 -8.335 1.267 2.984
O8 1.408 1.256 2.678 5.678 -0.545 0.174
S9 1.812 -0.482 0.262 -8.212 -3.771 -5.209
C10 0.949 -1.739 1.275 -1.576 0.955 -1.338
O11 2.950 -0.034 0.874 7.130 3.024 4.672
H12 -1.451 -1.596 -1.603 -0.450 0.561 -0.998
H13 -0.716 -0.906 -3.102 -0.802 0.089 0.314
H14 -2.525 -1.226 -3.082 0.539 -0.496 0.173
H15 0.001 1.037 -2.041 -1.675 -0.481 0.941
H16 -1.238 2.118 -1.358 -0.348 -1.109 -0.088
H17 -1.450 0.688 0.502 0.425 -0.481 -0.951
H18 0.899 1.695 0.042 0.758 0.242 -0.267
H19 2.247 0.918 2.135 -1.889 0.830 1.196
H20 1.008 -1.416 2.276 -0.180 0.329 1.347
H21 1.458 -2.639 1.162 1.048 -1.515 -0.209
H22 -0.121 -1.914 0.924 1.412 0.650 0.383

C=C[C@@H](S/C=C\C1CC1)C(=O)O:

Energy above the relaxed shape: 3.972 eV

atom x y z Fx Fy Fz
C1 -1.449 1.218 2.815 -2.805 1.202 0.818
C2 -0.380 1.101 2.078 0.717 2.554 -1.857
C3 0.614 0.111 2.264 0.439 -5.471 1.586
S4 0.554 -1.094 0.823 0.453 0.686 -0.413
C5 0.969 0.016 -0.504 -1.671 -0.111 -1.755
C6 0.323 -0.008 -1.732 6.807 5.371 4.941
C7 -0.554 -0.844 -2.101 -11.443 -8.851 -3.335
C8 -0.638 -1.411 -3.539 -1.520 -1.205 0.945
C9 -1.807 -0.472 -3.163 9.417 1.378 -0.401
C10 2.065 0.523 2.397 -5.946 3.757 -3.381
O11 2.474 1.511 1.904 1.275 3.002 -1.650
O12 2.685 -0.229 3.084 0.424 -7.799 4.665
H13 -1.746 0.495 3.556 0.413 -0.261 0.286
H14 -2.215 2.032 2.728 1.020 -0.764 -0.357
H15 -0.114 1.807 1.235 -0.604 -0.570 1.190
H16 0.360 -0.744 3.148 0.560 2.625 -2.075
H17 1.653 0.812 -0.352 0.733 0.308 0.507
H18 0.587 0.652 -2.506 1.040 1.277 -0.548
H19 -1.241 -1.418 -1.396 2.083 0.195 -0.314
H20 0.183 -1.237 -4.224 -0.228 0.758 0.041
H21 -0.998 -2.461 -3.678 0.565 0.874 0.558
H22 -1.594 0.472 -3.526 -0.346 1.928 -0.744
H23 -2.693 -0.828 -3.211 -5.724 -2.387 0.569
H24 3.512 -0.009 3.330 4.341 1.503 0.725